Bond strengths, calculated (isolated molecules, 298.15 K, some bonds left out, ±1.9 kJ/mol)

SC1CCC(S)CC1:

bond: radicals formed, bond dissociation enthalpy (kJ/mol)
- C-H: SC1[CH]CC(S)CC1 + [H], 417
- C-H: S[C]1CCC(S)CC1 + [H], 390
- S-H: [S]C1CCC(S)CC1 + [H], 367
- C-S: [SH] + SC1CC[CH]CC1, 313

O=C(O)C1COC(O)C1:

- O-H: [O]C(=O)C1COC(O)C1 + [H], 459
- C-O: O=[C]C1COC(O)C1 + [OH], 459
- O-H: [O]C1CC(C(=O)O)CO1 + [H], 445
- C-H: O=C(O)C1[CH]C(O)OC1 + [H], 428
- C-O: O=C(O)C1C[CH]OC1 + [OH], 417
- C-H: O=C(O)C1CO[C](O)C1 + [H], 406
- C-H: O=C(O)C1[CH]OC(O)C1 + [H], 388
- C-H: O=C(O)[C]1COC(O)C1 + [H], 380
- C-C: O=[C]O + OC1C[CH]CO1, 379

COc1cscc1F:

- C-F: COc1[c]csc1 + [F], 522
- C-H: COc1cs[c]c1F + [H], 502
- C-H: COc1[c]scc1F + [H], 496
- C-O: C[O] + Fc1[c]csc1, 429
- C-H: [CH2]Oc1cscc1F + [H], 412
- C-O: [CH3] + [O]c1cscc1F, 258

COC(=O)CNCBr:

- C-O: C[O] + O=[C]CNCBr, 426
- N-H: COC(=O)C[N]CBr + [H], 424
- C-H: [CH2]OC(=O)CNCBr + [H], 418
- C-H: COC(=O)CN[CH]Br + [H], 406
- C-N: COC(=O)C[NH] + [CH2]Br, 368
- C-C: CO[C]=O + [CH2]NCBr, 366
- C-N: [CH2]C(=O)OC + [NH]CBr, 351
- C-H: COC(=O)[CH]NCBr + [H], 348
- C-Br: [CH2]NCC(=O)OC + [Br], 287